Calculated positions (Å), molecules relaxed and distorted. Atoms in the order of the SMILES, hydrogens last

## CC(=O)OC(=O)C1CC1

0.84 eV higher:
17
positions
C -2.03 1.84 -0.69
C -2.40 0.55 0.04
O -3.47 0.12 0.31
O -1.26 -0.10 0.59
C -0.04 -0.23 -0.10
O 0.00 0.12 -1.26
C 0.93 -0.93 0.67
C 1.93 -1.69 0.00
C 2.31 -0.37 0.60
H -1.77 1.68 -1.72
H -1.20 2.32 -0.19
H -2.92 2.48 -0.60
H 0.53 -1.19 1.62
H 1.86 -1.87 -1.03
H 2.26 -2.58 0.57
H 2.49 0.35 -0.22
H 2.94 -0.43 1.33

Relaxed:
17
positions
C -2.05 1.87 -0.66
C -2.37 0.58 0.04
O -3.47 0.18 0.26
O -1.30 -0.16 0.55
C -0.12 -0.27 -0.12
O 0.04 0.09 -1.26
C 0.90 -0.91 0.72
C 1.93 -1.76 0.01
C 2.32 -0.43 0.54
H -1.81 1.65 -1.70
H -1.18 2.35 -0.22
H -2.92 2.51 -0.60
H 0.58 -1.20 1.71
H 1.80 -1.86 -1.05
H 2.26 -2.64 0.54
H 2.46 0.37 -0.18
H 2.93 -0.38 1.42

## CSC[C@H](Cl)c1ccc([N+](=O)[O-])cc1

Relaxed:
24
positions
C -0.27 0.67 -2.46
S 0.76 -0.76 -2.83
C -0.01 -2.04 -1.82
C 0.56 -2.13 -0.41
Cl -0.16 -3.57 0.39
C 0.32 -0.90 0.41
C 1.38 -0.02 0.65
C 1.17 1.17 1.32
C -0.11 1.47 1.76
N -0.34 2.73 2.47
O -1.48 2.97 2.84
O 0.62 3.46 2.66
C -1.18 0.61 1.55
C -0.95 -0.58 0.87
H -1.32 0.42 -2.61
H -0.11 1.04 -1.45
H 0.01 1.44 -3.17
H -1.09 -1.88 -1.78
H 0.16 -2.99 -2.33
H 1.63 -2.33 -0.47
H 2.37 -0.27 0.29
H 1.98 1.87 1.52
H -2.16 0.88 1.91
H -1.77 -1.26 0.71

5.17 eV higher:
24
positions
C -0.36 0.52 -2.61
S 0.81 -0.66 -3.01
C 0.01 -2.04 -1.93
C 0.59 -2.19 -0.44
Cl -0.18 -3.70 0.23
C 0.30 -0.98 0.35
C 1.33 -0.13 0.68
C 1.03 1.12 1.34
C -0.06 1.43 1.69
N -0.41 2.68 2.42
O -1.50 2.92 2.91
O 0.54 3.49 2.63
C -1.09 0.72 1.50
C -1.08 -0.52 0.88
H -1.32 0.41 -2.56
H -0.13 1.03 -1.54
H 0.02 1.45 -3.21
H -1.13 -1.79 -1.80
H 0.14 -2.98 -2.40
H 1.59 -2.42 -0.52
H 2.40 -0.20 0.32
H 2.00 1.87 1.41
H -2.27 0.82 1.92
H -1.78 -1.21 0.75